# Reaction enthalpies from bond strengths, computed (isolated molecules, 298.15 K, bond dissociation enthalpies in kJ/mol, from a machine-learned potential, ±2 kJ/mol)

C=CC(OC(=O)CCCO)N(C)C + N → C=CC(N)N(C)C + O=C(O)CCCO
Broken: C-O in C=CC(OC(=O)CCCO)N(C)C 312, N-H in N 449
Formed: C-N in C=CC(N)N(C)C 284, O-H in O=C(O)CCCO 461
ΔH = 761 - 745 = 16 kJ/mol